Calculated electron affinities of radicals (isolated molecules, 298.15 K, ±0.6 kcal/mol)

radical,anion,electron affinity (kcal/mol)
CC(=N)c1ccc([NH])cc1,CC(=N)c1ccc([NH-])cc1,48.4
[NH]C=CC=CCF,[NH-]C=CC=CCF,42.1
[NH]C(=O)c1cccc(OC[N+](=O)[O-])c1,[NH-]C(=O)c1cccc(OC[N+](=O)[O-])c1,76.2
[CH2]C(=O)c1cc2ccc([N+](=O)[O-])cc2o1,[CH2-]C(=O)c1cc2ccc([N+](=O)[O-])cc2o1,62.2
[O]C(=O)C1CSCCC1(F)Br,O=C([O-])C1CSCCC1(F)Br,87.2
CN(C)c1cccc([N]C(=O)CS(C)(=O)=O)c1,CN(C)c1cccc([N-]C(=O)CS(C)(=O)=O)c1,71.6
CN(C)c1cccc(NC(=O)[CH]S(C)(=O)=O)c1,CN(C)c1cccc(NC(=O)[CH-]S(C)(=O)=O)c1,74.4
[CH2]S(=O)(=O)CC(=O)Nc1cccc(N(C)C)c1,[CH2-]S(=O)(=O)CC(=O)Nc1cccc(N(C)C)c1,64.1
[NH]c1ccc(CNC(=O)CC(F)F)cc1,[NH-]c1ccc(CNC(=O)CC(F)F)cc1,47.3
Nc1ccc(C[N]C(=O)CC(F)F)cc1,Nc1ccc(C[N-]C(=O)CC(F)F)cc1,73.3
Nc1ccc(CNC(=O)[CH]C(F)F)cc1,Nc1ccc(CNC(=O)[CH-]C(F)F)cc1,55.5
[CH2]C(=O)OCNCF,[CH2-]C(=O)OCNCF,48.0